Reaction thermochemistry, computed (isolated molecules, 298.15 K, ±0.7 kcal/mol)

{"reaction": "CC(C)CNc1ccccc1 + chlorine (ClCl) ⇌ CC(C)(Cl)CNc1ccccc1 + hydrogen chloride (Cl)", "delta_h_kcal_per_mol": -33.9, "delta_g_kcal_per_mol": -32.9, "log10_k": 24.1}
{"reaction": "CC(C)CNc1ccccc1 + nitric acid (O[N+](=O)[O-]) ⇌ CC(C)CNc1ccccc1[N+](=O)[O-] + water (O)", "delta_h_kcal_per_mol": -33.3, "delta_g_kcal_per_mol": -31.5, "log10_k": 23.1}
{"reaction": "CC(C)CNc1ccccc1 + chlorine (ClCl) ⇌ CC(C)C(Cl)Nc1ccccc1 + hydrogen chloride (Cl)", "delta_h_kcal_per_mol": -34.5, "delta_g_kcal_per_mol": -33.8, "log10_k": 24.7}
{"reaction": "CC(C)CNc1ccccc1 + nitric acid (O[N+](=O)[O-]) ⇌ CC(C)CNc1cccc([N+](=O)[O-])c1 + water (O)", "delta_h_kcal_per_mol": -31.9, "delta_g_kcal_per_mol": -30.5, "log10_k": 22.3}
{"reaction": "CC(C)CC(C)C=O + chlorine (ClCl) ⇌ CC(C)C(Cl)C(C)C=O + hydrogen chloride (Cl)", "delta_h_kcal_per_mol": -30.4, "delta_g_kcal_per_mol": -29.3, "log10_k": 21.5}
{"reaction": "CC(C)CC(C)C=O + hydroxylamine (NO) ⇌ CC(C)CC(C)C=NO + water (O)", "delta_h_kcal_per_mol": -13.3, "delta_g_kcal_per_mol": -11.8, "log10_k": 8.6}
{"reaction": "CC(C)CC(C)C=O + methanol (CO) ⇌ COC(O)C(C)CC(C)C", "delta_h_kcal_per_mol": -11.3, "delta_g_kcal_per_mol": 1.7, "log10_k": -1.3}
{"reaction": "CC(C)CC(C)C=O + methane (C) ⇌ ethane (CC) + CCCC(C)C=O", "delta_h_kcal_per_mol": 4.2, "delta_g_kcal_per_mol": 3.1, "log10_k": -2.3}